**Bonds broken and formed (computed, gas phase, 298.15 K, bond dissociation enthalpies in kcal/mol, machine-learned potential, ±0.5 kcal/mol)**

CSc1ccncc1N + Cl (hydrogen chloride) -> Nc1cnccc1SCCl + [H][H] (hydrogen); broken C-H in CSc1ccncc1N 95.2, Cl-H in Cl (hydrogen chloride) 103.0; formed C-Cl in Nc1cnccc1SCCl 76.6, H-H in [H][H] (hydrogen) 104.1; ΔH 198.2 - 180.7 = 17.5 kcal/mol

C#CCC(=N)OC + CCl (chloromethane) -> COC (dimethyl ether) + C#CCC(=N)Cl; broken O-C in C#CCC(=N)OC 101.0, C-Cl in CCl (chloromethane) 83.6; formed O-C in COC (dimethyl ether) 83.5, C-Cl in C#CCC(=N)Cl 86.7; ΔH 184.6 - 170.2 = 14.4 kcal/mol

C#Cc1ccc(C)o1 + O (water) -> C#CO (hydroxyacetylene) + Cc1ccco1 (2-methylfuran); broken C-C in C#Cc1ccc(C)o1 146.9, O-H in O (water) 118.6; formed C-O in C#CO (hydroxyacetylene) 122.4, C-H in Cc1ccco1 (2-methylfuran) 119.7; ΔH 265.5 - 242.1 = 23.4 kcal/mol

COC(=O)CC(=O)CO + BrBr (bromine) -> COC(=O)CC(=O)C(O)Br + Br (hydrogen bromide); broken C-H in COC(=O)CC(=O)CO 80.6, Br-Br in BrBr (bromine) 46.0; formed C-Br in COC(=O)CC(=O)C(O)Br 53.6, H-Br in Br (hydrogen bromide) 87.2; ΔH 126.6 - 140.8 = -14.2 kcal/mol

COCNCBr + N (ammonia) -> NCBr + COCN; broken C-N in COCNCBr 88.1, N-H in N (ammonia) 107.2; formed C-N in NCBr 90.1, N-H in COCN 102.3; ΔH 195.3 - 192.4 = 2.9 kcal/mol

COCOC(=O)CN + [H][H] (hydrogen) -> CO (methanol) + COC(=O)CN; broken O-C in COCOC(=O)CN 88.5, H-H in [H][H] (hydrogen) 104.1; formed O-H in CO (methanol) 104.7, C-H in COC(=O)CN 99.5; ΔH 192.6 - 204.2 = -11.6 kcal/mol

CC(C#N)CC=O + [H][H] (hydrogen) -> N#CCCC=O + C (methane); broken C-C in CC(C#N)CC=O 82.5, H-H in [H][H] (hydrogen) 104.1; formed C-H in N#CCCC=O 93.5, C-H in C (methane) 104.7; ΔH 186.6 - 198.2 = -11.6 kcal/mol